**Bond dissociation enthalpy by substituent, calculated (isolated molecules, 298.15 K, ±0.02 eV)**

| substituent | molecule | product | bond dissociation enthalpy (eV) |
| --- | --- | --- | --- |
| formyl | O=CC1CN([N+](=O)[O-])CCO1 | O=C[C]1CN([N+](=O)[O-])CCO1 + [H] | 3.669 |
| phenyl | O=[N+]([O-])N1CCOC(c2ccccc2)C1 | O=[N+]([O-])N1CCO[C](c2ccccc2)C1 + [H] | 3.777 |
| carboxy | O=C(O)C1CN([N+](=O)[O-])CCO1 | O=C(O)[C]1CN([N+](=O)[O-])CCO1 + [H] | 3.849 |
| methoxycarbonyl | COC(=O)C1CN([N+](=O)[O-])CCO1 | COC(=O)[C]1CN([N+](=O)[O-])CCO1 + [H] | 3.861 |
| cyano | N#CC1CN([N+](=O)[O-])CCO1 | N#C[C]1CN([N+](=O)[O-])CCO1 + [H] | 3.888 |
| carbamoyl | NC(=O)C1CN([N+](=O)[O-])CCO1 | NC(=O)[C]1CN([N+](=O)[O-])CCO1 + [H] | 3.933 |
| nitro | O=[N+]([O-])C1CN([N+](=O)[O-])CCO1 | O=[N+]([O-])[C]1CN([N+](=O)[O-])CCO1 + [H] | 3.962 |
| methylthio | CSC1CN([N+](=O)[O-])CCO1 | CS[C]1CN([N+](=O)[O-])CCO1 + [H] | 4.029 |
| hydroxy | O=[N+]([O-])N1CCOC(O)C1 | O=[N+]([O-])N1CCO[C](O)C1 + [H] | 4.113 |
| cyclopropyl | O=[N+]([O-])N1CCOC(C2CC2)C1 | O=[N+]([O-])N1CCO[C](C2CC2)C1 + [H] | 4.114 |
| acetamido | CC(=O)NC1CN([N+](=O)[O-])CCO1 | CC(=O)N[C]1CN([N+](=O)[O-])CCO1 + [H] | 4.114 |
| methylsulfonyl | CS(=O)(=O)C1CN([N+](=O)[O-])CCO1 | CS(=O)(=O)[C]1CN([N+](=O)[O-])CCO1 + [H] | 4.152 |
| bromo | O=[N+]([O-])N1CCOC(Br)C1 | O=[N+]([O-])N1CCO[C](Br)C1 + [H] | 4.155 |
| tert-butyl | CC(C)(C)C1CN([N+](=O)[O-])CCO1 | CC(C)(C)[C]1CN([N+](=O)[O-])CCO1 + [H] | 4.176 |
| benzyl | O=[N+]([O-])N1CCOC(Cc2ccccc2)C1 | O=[N+]([O-])N1CCO[C](Cc2ccccc2)C1 + [H] | 4.182 |
| ethyl | CCC1CN([N+](=O)[O-])CCO1 | CC[C]1CN([N+](=O)[O-])CCO1 + [H] | 4.187 |
| aminomethyl | NCC1CN([N+](=O)[O-])CCO1 | NC[C]1CN([N+](=O)[O-])CCO1 + [H] | 4.208 |
| hydroxymethyl | O=[N+]([O-])N1CCOC(CO)C1 | O=[N+]([O-])N1CCO[C](CO)C1 + [H] | 4.210 |
| trifluoromethyl | O=[N+]([O-])N1CCOC(C(F)(F)F)C1 | O=[N+]([O-])N1CCO[C](C(F)(F)F)C1 + [H] | 4.211 |
| H | O=[N+]([O-])N1CCOCC1 | O=[N+]([O-])N1C[CH]OCC1 + [H] | 4.229 |

| substituent | molecule | product | bond dissociation enthalpy (eV) |
| --- | --- | --- | --- |
| H | COCOCc1ccc(Cl)cc1 | [CH2]OC + [O]Cc1ccc(Cl)cc1 | 3.862 |
| cyclobutyl | Clc1ccc(COCOCC2CCC2)cc1 | [O]Cc1ccc(Cl)cc1 + [CH2]OCC1CCC1 | 3.867 |
| silyl | [SiH3]COCOCc1ccc(Cl)cc1 | [CH2]OC[SiH3] + [O]Cc1ccc(Cl)cc1 | 3.898 |
| ethynyl | C#CCOCOCc1ccc(Cl)cc1 | C#CCO[CH2] + [O]Cc1ccc(Cl)cc1 | 3.900 |
| trifluoromethoxy | FC(F)(F)OCOCOCc1ccc(Cl)cc1 | [CH2]OCOC(F)(F)F + [O]Cc1ccc(Cl)cc1 | 3.909 |
| fluoro | FCOCOCc1ccc(Cl)cc1 | [CH2]OCF + [O]Cc1ccc(Cl)cc1 | 3.913 |
| phenyl | Clc1ccc(COCOCc2ccccc2)cc1 | [O]Cc1ccc(Cl)cc1 + [CH2]OCc1ccccc1 | 3.956 |

| substituent | molecule | product | bond dissociation enthalpy (eV) |
| --- | --- | --- | --- |
| aminomethyl | N#Cc1cccc(CN)c1 | N#Cc1cc[c]c(CN)c1 + [H] | 4.897 |
| methyl | Cc1cccc(C#N)c1 | Cc1[c]ccc(C#N)c1 + [H] | 4.897 |
| hydroxymethyl | N#Cc1cccc(CO)c1 | N#Cc1cc[c]c(CO)c1 + [H] | 4.901 |
| H | benzonitrile (N#Cc1ccccc1) | N#Cc1cc[c]cc1 + [H] | 4.907 |
| methoxy | COc1cccc(C#N)c1 | COc1[c]ccc(C#N)c1 + [H] | 4.913 |
| mercapto | N#Cc1cccc(S)c1 | N#Cc1cc[c]c(S)c1 + [H] | 4.914 |
| chloromethyl | N#Cc1cccc(CCl)c1 | N#Cc1cc[c]c(CCl)c1 + [H] | 4.926 |
| bromo | N#Cc1cccc(Br)c1 | N#Cc1cc[c]c(Br)c1 + [H] | 4.964 |
| trifluoromethyl | N#Cc1cccc(C(F)(F)F)c1 | N#Cc1cc[c]c(C(F)(F)F)c1 + [H] | 4.971 |
| chloro | N#Cc1cccc(Cl)c1 | N#Cc1cc[c]c(Cl)c1 + [H] | 4.983 |
| cyano | N#Cc1cccc(C#N)c1 | N#Cc1[c]ccc(C#N)c1 + [H] | 4.990 |